Computed vibrations of CSC[C@@H](O)[C@@H](O)[S@](C)=O, C5H12O3S2 (gas phase, harmonic)

Frequencies (harmonic, cm-1): 46, 59, 90, 105, 109, 170, 222, 227, 247, 254, 302, 304, 333, 402, 448, 493, 540, 571, 641, 667, 709, 740, 808, 846, 946, 960, 970, 978, 1040, 1056, 1079, 1131, 1161, 1199, 1250, 1280, 1297, 1323, 1339, 1362, 1388, 1401, 1454, 1468, 1471, 1478, 1485, 1492, 3003, 3020, 3048, 3049, 3058, 3122, 3138, 3150, 3160, 3162, 3527, 3718
Zero-point energy: 464 kJ/mol
Entropy at 298.15 K (vibrations below 60 cm^-1 counted as 60): 467.6 J/(mol K)
Rotational constants (GHz): 2.186, 0.462, 0.447